Conformers of CN[C@@]1(O)CC[C@@H]2CCCC[C@@H]2[C@@H]1C#N (computed, isolated molecules, atoms numbered as in the SMILES, hydrogens last, ±0.004 eV):

| conformer | shape | energy above the lowest (eV) |
| --- | --- | --- |
| 1 | C1-N2-C3-O4 -65°; N2-C3-O4-H20 177° | 0.000 |
| 2 | C1-N2-C3-O4 -175°; N2-C3-O4-H20 38° | 0.000 |
| 3 | C1-N2-C3-O4 175°; N2-C3-O4-H20 -45° | 0.028 |
| 4 | C1-N2-C3-O4 -65°; N2-C3-O4-H20 60° | 0.031 |